# Computed conformers (gas phase, atoms numbered as in the SMILES, hydrogens last, from a machine-learned potential, ±0.4 kJ/mol)

## C1C[C@@H]2CC[C@H]3OCS[C@@H]3C[C@H]2C1

| conformer | shape | relative energy (kJ/mol) |
| --- | --- | --- |
| 1 | differs in other angles | 0.0 |
| 2 | differs in other angles | 17.7 |

## C1C[C@@H]2CC[C@@H]3SCC[C@@H]3[C@@H]2C1

| conformer | shape | relative energy (kJ/mol) |
| --- | --- | --- |
| 1 | C2 on C3 equatorial; S7 on C6 axial; C9 on C10 equatorial; C12 on C11 axial | 0.0 |
| 2 | C2 on C3 axial; S7 on C6 equatorial; C9 on C10 axial; C12 on C11 equatorial | 0.2 |
| 3 | differs in other angles | 6.3 |
| 4 | differs in other angles | 14.9 |

## C1C[C@@H]2CC[C@@H]3SCC[C@@H]3[C@H]2C1

| conformer | shape | relative energy (kJ/mol) |
| --- | --- | --- |
| 1 | C2 on C3 equatorial; S7 on C6 axial; C9 on C10 equatorial; C12 on C11 equatorial | 0.0 |
| 2 | differs in other angles | 16.1 |

## C1C[C@H]2CCC[C@]2(CNC2COC2)C1

| conformer | shape | relative energy (kJ/mol) |
| --- | --- | --- |
| 1 | C6-C7-C8-N9 -71°; C7-C8-N9-C10 179°; C8-N9-C10-C11 -171° | 0.0 |
| 2 | C6-C7-C8-N9 -63°; C7-C8-N9-C10 -170°; C8-N9-C10-C11 169° | 1.1 |
| 3 | C6-C7-C8-N9 -69°; C7-C8-N9-C10 176°; C8-N9-C10-C11 -81° | 2.9 |
| 4 | C6-C7-C8-N9 -68°; C7-C8-N9-C10 -159°; C8-N9-C10-C11 64° | 5.5 |
| 5 | C6-C7-C8-N9 -97°; C7-C8-N9-C10 67°; C8-N9-C10-C11 67° | 7.7 |